Calculated bond dissociation enthalpies (gas phase, 298.15 K, machine-learned potential, ±0.03 eV):

**CC(O)CC1c2ncsc2SC1(C)F**

{"bond": "C-H", "radicals_formed": "CC(O)CC1c2n[c]sc2SC1(C)F + hydrogen atom, [H]", "bond_dissociation_enthalpy_ev": 4.908}
{"bond": "C-F", "radicals_formed": "C[C]1Sc2scnc2C1CC(C)O + fluorine atom, [F]", "bond_dissociation_enthalpy_ev": 4.626}
{"bond": "O-H", "radicals_formed": "CC([O])CC1c2ncsc2SC1(C)F + hydrogen atom, [H]", "bond_dissociation_enthalpy_ev": 4.613}
{"bond": "C-H", "radicals_formed": "[CH2]C1(F)Sc2scnc2C1CC(C)O + hydrogen atom, [H]", "bond_dissociation_enthalpy_ev": 4.503}
{"bond": "C-H", "radicals_formed": "[CH2]C(O)CC1c2ncsc2SC1(C)F + hydrogen atom, [H]", "bond_dissociation_enthalpy_ev": 4.450}
{"bond": "C-H", "radicals_formed": "CC(O)[CH]C1c2ncsc2SC1(C)F + hydrogen atom, [H]", "bond_dissociation_enthalpy_ev": 4.335}
{"bond": "C-O", "radicals_formed": "C[CH]CC1c2ncsc2SC1(C)F + hydroxyl radical, [OH]", "bond_dissociation_enthalpy_ev": 4.234}
{"bond": "C-H", "radicals_formed": "C[C](O)CC1c2ncsc2SC1(C)F + hydrogen atom, [H]", "bond_dissociation_enthalpy_ev": 4.001}
{"bond": "C-C", "radicals_formed": "CC(O)CC1[C](F)Sc2scnc21 + methyl radical, [CH3]", "bond_dissociation_enthalpy_ev": 3.951}
{"bond": "C-C", "radicals_formed": "C[CH]O + [CH2]C1c2ncsc2SC1(C)F", "bond_dissociation_enthalpy_ev": 3.874}
{"bond": "C-C", "radicals_formed": "methyl radical, [CH3] + CC1(F)Sc2scnc2C1C[CH]O", "bond_dissociation_enthalpy_ev": 3.681}
{"bond": "C-H", "radicals_formed": "CC(O)C[C]1c2ncsc2SC1(C)F + hydrogen atom, [H]", "bond_dissociation_enthalpy_ev": 3.632}
{"bond": "C-C", "radicals_formed": "[CH2]C(C)O + CC1(F)[CH]c2ncsc2S1", "bond_dissociation_enthalpy_ev": 3.421}

**CC(O)Cc1ncc(NC(=O)CC(F)F)c(N)n1**

{"bond": "C-F", "radicals_formed": "CC(O)Cc1ncc(NC(=O)C[CH]F)c(N)n1 + fluorine atom, [F]", "bond_dissociation_enthalpy_ev": 5.200}
{"bond": "C-N", "radicals_formed": "CC(O)Cc1nc[c]c(N)n1 + [NH]C(=O)CC(F)F", "bond_dissociation_enthalpy_ev": 4.863}
{"bond": "O-H", "radicals_formed": "CC([O])Cc1ncc(NC(=O)CC(F)F)c(N)n1 + hydrogen atom, [H]", "bond_dissociation_enthalpy_ev": 4.715}
{"bond": "C-N", "radicals_formed": "CC(O)Cc1n[c]c(NC(=O)CC(F)F)cn1 + amino radical, [NH2]", "bond_dissociation_enthalpy_ev": 4.712}
{"bond": "C-H", "radicals_formed": "CC(O)Cc1n[c]c(NC(=O)CC(F)F)c(N)n1 + hydrogen atom, [H]", "bond_dissociation_enthalpy_ev": 4.651}
{"bond": "C-C", "radicals_formed": "[CH2]C(C)O + Nc1n[c]ncc1NC(=O)CC(F)F", "bond_dissociation_enthalpy_ev": 4.594}
{"bond": "C-H", "radicals_formed": "[CH2]C(O)Cc1ncc(NC(=O)CC(F)F)c(N)n1 + hydrogen atom, [H]", "bond_dissociation_enthalpy_ev": 4.460}
{"bond": "C-H", "radicals_formed": "CC(O)Cc1ncc(NC(=O)C[C](F)F)c(N)n1 + hydrogen atom, [H]", "bond_dissociation_enthalpy_ev": 4.444}
{"bond": "C-H", "radicals_formed": "CC(O)Cc1ncc(NC(=O)[CH]C(F)F)c(N)n1 + hydrogen atom, [H]", "bond_dissociation_enthalpy_ev": 4.307}
{"bond": "C-O", "radicals_formed": "C[CH]Cc1ncc(NC(=O)CC(F)F)c(N)n1 + hydroxyl radical, [OH]", "bond_dissociation_enthalpy_ev": 4.273}
{"bond": "N-H", "radicals_formed": "CC(O)Cc1ncc(NC(=O)CC(F)F)c([NH])n1 + hydrogen atom, [H]", "bond_dissociation_enthalpy_ev": 4.095}
{"bond": "C-H", "radicals_formed": "C[C](O)Cc1ncc(NC(=O)CC(F)F)c(N)n1 + hydrogen atom, [H]", "bond_dissociation_enthalpy_ev": 4.039}
{"bond": "N-H", "radicals_formed": "CC(O)Cc1ncc([N]C(=O)CC(F)F)c(N)n1 + hydrogen atom, [H]", "bond_dissociation_enthalpy_ev": 4.032}
{"bond": "C-H", "radicals_formed": "CC(O)[CH]c1ncc(NC(=O)CC(F)F)c(N)n1 + hydrogen atom, [H]", "bond_dissociation_enthalpy_ev": 3.998}
{"bond": "C-C", "radicals_formed": "[CH2]C(=O)Nc1cnc(CC(C)O)nc1N + F[CH]F", "bond_dissociation_enthalpy_ev": 3.918}
{"bond": "C-C", "radicals_formed": "CC(O)Cc1ncc(N[C]=O)c(N)n1 + [CH2]C(F)F", "bond_dissociation_enthalpy_ev": 3.911}
{"bond": "C-C", "radicals_formed": "methyl radical, [CH3] + Nc1nc(C[CH]O)ncc1NC(=O)CC(F)F", "bond_dissociation_enthalpy_ev": 3.750}
{"bond": "C-C", "radicals_formed": "C[CH]O + [CH2]c1ncc(NC(=O)CC(F)F)c(N)n1", "bond_dissociation_enthalpy_ev": 3.496}
{"bond": "C-N", "radicals_formed": "CC(O)Cc1ncc([NH])c(N)n1 + O=[C]CC(F)F", "bond_dissociation_enthalpy_ev": 3.478}

**CC(O)Cc1nnc(N(C)C)nc1C#N**

{"bond": "C-C", "radicals_formed": "CC(O)Cc1[c]nc(N(C)C)nn1 + [C]#N", "bond_dissociation_enthalpy_ev": 5.235}
{"bond": "O-H", "radicals_formed": "CC([O])Cc1nnc(N(C)C)nc1C#N + hydrogen atom, [H]", "bond_dissociation_enthalpy_ev": 4.657}
{"bond": "C-C", "radicals_formed": "[CH2]C(C)O + CN(C)c1nn[c]c(C#N)n1", "bond_dissociation_enthalpy_ev": 4.649}
{"bond": "C-N", "radicals_formed": "CC(O)Cc1nn[c]nc1C#N + C[N]C", "bond_dissociation_enthalpy_ev": 4.611}
{"bond": "C-H", "radicals_formed": "[CH2]C(O)Cc1nnc(N(C)C)nc1C#N + hydrogen atom, [H]", "bond_dissociation_enthalpy_ev": 4.463}
{"bond": "C-O", "radicals_formed": "C[CH]Cc1nnc(N(C)C)nc1C#N + hydroxyl radical, [OH]", "bond_dissociation_enthalpy_ev": 4.215}
{"bond": "C-H", "radicals_formed": "C[C](O)Cc1nnc(N(C)C)nc1C#N + hydrogen atom, [H]", "bond_dissociation_enthalpy_ev": 4.051}
{"bond": "C-H", "radicals_formed": "[CH2]N(C)c1nnc(CC(C)O)c(C#N)n1 + hydrogen atom, [H]", "bond_dissociation_enthalpy_ev": 3.969}
{"bond": "C-H", "radicals_formed": "CC(O)[CH]c1nnc(N(C)C)nc1C#N + hydrogen atom, [H]", "bond_dissociation_enthalpy_ev": 3.855}
{"bond": "C-C", "radicals_formed": "methyl radical, [CH3] + CN(C)c1nnc(C[CH]O)c(C#N)n1", "bond_dissociation_enthalpy_ev": 3.795}
{"bond": "C-N", "radicals_formed": "C[N]c1nnc(CC(C)O)c(C#N)n1 + methyl radical, [CH3]", "bond_dissociation_enthalpy_ev": 3.652}
{"bond": "C-C", "radicals_formed": "C[CH]O + [CH2]c1nnc(N(C)C)nc1C#N", "bond_dissociation_enthalpy_ev": 3.319}